Enthalpies of isomers (calculated, gas phase, 298.15 K):

**C2H6BNO (±1 kJ/mol)**

isomer	ΔH relative to the lowest isomer listed (kJ/mol)
BCC(N)=O	118
CBC(N)=O	95
NBCC=O	0

**C7H9NO5 (±1 kJ/mol)**

isomer	ΔH relative to the lowest isomer listed (kJ/mol)
NC(=O)[C@H]1C(=O)OC[C@H]1CC(=O)O	4
NC(=O)[C@H]1C(=O)OC[C@@H]1CC(=O)O	0

**C7H11BrO (±0.8 kJ/mol)**

isomer	ΔH relative to the lowest isomer listed (kJ/mol)
O=C[C@H]1CCCC[C@@H]1Br	0
O=C[C@H]1CCCC[C@H]1Br	0

**C14H20O2Si (±1.1 kJ/mol)**

isomer	ΔH relative to the lowest isomer listed (kJ/mol)
C[Si](C)(C)/C=C/C(=O)OCCc1ccccc1	0
C[Si](C)(C)/C=C\C(=O)OCCc1ccccc1	3

**C6H11N3O2 (±0.9 kJ/mol)**

isomer	ΔH relative to the lowest isomer listed (kJ/mol)
CC(=O)N/C=N\C(=O)CCN	0
CC(=O)N/C=N/C(=O)CCN	5

**C15H15NO2 (±1.2 kJ/mol)**

isomer	ΔH relative to the lowest isomer listed (kJ/mol)
Nc1ccc(C/C(O)=C/Oc2ccccc2)cc1	0
Nc1ccc(C/C(O)=C\Oc2ccccc2)cc1	15

**C11H10O3 (±3 kJ/mol)**

isomer	ΔH relative to the lowest isomer listed (kJ/mol)
C#C[C@H](O)C(=O)OCc1ccccc1	186
CC(=O)c1cccc(C(=O)CC=O)c1	32
C=Cc1cccc(C(=O)CC(=O)O)c1	0
C=Cc1cccc(C(=O)OCC=O)c1	66
C#Cc1cccc(C(=O)OCOC)c1	182
CC(=O)CC(=O)c1cccc(C=O)c1	24
C#CCOC(=O)[C@H](O)c1ccccc1	182
C=CCC(=O)c1cccc(C(=O)O)c1	2

**C13H23N3O4S (±1.3 kJ/mol)**

isomer	ΔH relative to the lowest isomer listed (kJ/mol)
COC(=O)N1CCCC[C@H](CN2CC[C@@H]([N+](=O)[O-])SC2)C1	7
COC(=O)N1CCCC[C@H](CN2CC[C@H]([N+](=O)[O-])SC2)C1	0